## Calculated geometry (isolated molecules, Å, at the energy minimum)

### COC(=O)[C@H]1C[C@@H](N)CCN(C)C1, C9H18N2O2

Rotational constants (GHz): 1.060, 0.535, 0.390

31
C9H18N2O2
C -2.9450 0.8158 -0.6216
C -0.9602 0.4291 0.6070
N -1.5864 0.3103 -0.6975
O 0.8367 0.8040 2.8054
H 0.4160 -0.1063 4.6237
H 1.1494 -2.4227 -2.7346
H 1.1195 0.8847 0.3275
C 0.8955 -0.3016 2.0404
H -0.2287 1.7916 -1.4010
H -0.6034 -0.8821 -2.8256
C 1.2180 -0.6482 -1.7352
C 0.8534 -1.1381 -0.3309
H 1.9747 0.1356 -1.6163
O 1.1883 -1.3860 2.4740
H -3.4529 0.6513 -1.5697
H 0.0230 -1.8452 -0.3794
H 1.7104 -1.6781 0.0740
H -1.0354 1.4547 1.0005
H -1.5155 -0.2189 1.2908
H 0.4473 0.3967 -3.4211
H 2.6055 -2.1075 -2.0941
H -3.4891 0.2784 0.1543
C -0.8223 0.9431 -1.7720
H 2.1330 0.1751 4.3013
C 1.1330 0.5849 4.1887
N 1.8222 -1.6822 -2.5743
H -2.9855 1.8902 -0.3841
C 0.5209 0.0148 0.6109
C 0.0488 -0.0612 -2.5140
H -1.5325 1.3595 -2.4867
H 1.0613 1.5582 4.6597

### CS[C@H]1CCC[C@@H](P(C)C)C1, C9H19PS

Rotational constants (GHz): 1.287, 0.467, 0.363

30
C9H19PS
H -0.0852 2.5673 -2.9175
H -1.4881 -2.0150 -2.5035
C 0.6103 -1.9079 3.3306
C -0.8284 -1.6179 -1.7306
H 1.3027 3.8173 0.6162
C -0.2861 -1.6665 0.7157
H 0.2363 0.2504 1.5534
C -1.1733 -2.2408 -0.3826
S -0.7403 -2.4645 2.2779
H 1.5705 -2.1784 2.8947
H 0.9958 0.2746 -0.8076
P -0.2545 2.3309 -0.4918
H 0.4992 -2.4220 4.2823
H -1.9733 0.1899 -1.5000
H -1.4388 0.1103 1.0377
H 2.0569 2.2324 0.3567
H 0.5711 -0.8356 3.5068
C -0.9330 -0.0970 -1.6844
H 0.7228 3.8810 -2.0726
H 0.1914 -1.9011 -2.0070
C -0.4095 -0.1467 0.7693
H -1.0627 -3.3250 -0.4178
C 0.5585 2.8036 -2.0722
C 1.1339 2.7409 0.6426
H -0.6545 0.3214 -2.6529
C -0.0564 0.4914 -0.5778
H -2.2185 -2.0288 -0.1373
H 0.8800 2.4727 1.6665
H 1.5194 2.3009 -2.2008
H 0.7541 -1.9376 0.5061

### CCC(=O)/C=C(/O)C(F)(F)F, C6H7F3O2

Rotational constants (GHz): 2.205, 0.647, 0.552

18
C6H7F3O2
C 1.3191 0.4330 2.7546
H 1.0836 -0.5815 3.0678
H 2.2402 0.7438 3.2436
C -0.6290 -0.2037 -1.8447
F -2.0104 -1.8450 -0.8284
C 0.2130 0.0843 0.5121
H 1.7093 1.5235 0.9204
O -0.3690 -0.1036 -3.1637
O -0.7914 -0.2639 1.0976
H 0.5099 1.0743 3.0964
F -2.6961 -0.9477 -2.6531
C 0.3212 0.1302 -0.9616
H 2.2855 -0.1196 0.8926
H -1.1406 -0.3814 -3.6659
C 1.4642 0.5090 1.2480
F -2.7401 0.1874 -0.8325
H 1.2588 0.4666 -1.3843
C -2.0285 -0.7056 -1.4988

### CCC(=O)/C=C(\O)C(F)(F)F, C6H7F3O2

Rotational constants (GHz): 2.673, 0.518, 0.472

18
C6H7F3O2
H 2.9379 -1.3512 -1.0666
C -0.7898 0.0210 0.1857
H -1.5721 -0.4370 -0.3958
F -2.6295 0.2759 3.0427
C -1.0942 0.6831 1.3218
F -3.3799 0.2125 1.0244
H 2.7753 0.1357 -1.9830
F -2.8592 2.0997 1.9233
C -2.5108 0.8179 1.8324
O -0.2249 1.2828 2.1155
H 0.4741 -1.8179 -1.4061
O 1.5038 0.4518 0.4188
C 0.6015 -0.0681 -0.2416
H 2.5246 -1.4190 -2.7830
C 0.8960 -0.8151 -1.5143
C 2.3718 -0.8664 -1.8586
H 0.3160 -0.3389 -2.3094
H 0.6594 1.1332 1.6939

### C(=N/[C@]12C[C@H]1CS2)/[C@@H]1CCCNC1, C10H16N2S

Rotational constants (GHz): 1.575, 0.395, 0.359

29
C10H16N2S
H 3.6630 -1.6765 -0.8428
H -0.7252 1.9081 0.1283
C 2.4046 0.8040 -2.9506
N 2.0764 -0.0235 0.4799
H -2.7643 0.6663 -0.5177
C 1.0093 0.0241 1.1743
H 1.1603 0.1784 2.2437
C -1.1049 -1.1538 1.6856
H -0.6112 -2.1228 1.6097
C -1.1727 1.1988 0.8244
H -0.9950 -0.8145 2.7209
H 2.4989 1.8813 -3.0490
C -0.4220 -0.1352 0.7573
H -1.0611 1.6140 1.8322
H -3.2265 0.3061 2.4758
H -3.1966 1.9327 0.6241
H -2.6471 -1.7734 0.5234
C -3.2469 -0.0637 1.4463
C -2.6520 0.9924 0.5205
H 2.5660 -1.8540 -2.3072
C 2.0730 -0.1853 -0.9104
H 2.5385 0.3210 -3.9161
H -0.4817 -0.5272 -0.2612
N -2.5252 -1.3325 1.4272
C 3.2225 0.2354 -1.8096
H -4.2892 -0.2586 1.1960
H 4.1231 0.7042 -1.4433
S 0.8156 0.3717 -2.1293
C 2.9702 -1.2173 -1.5324

### C#C[C@H](C)CCN(C)C, C8H15N

Rotational constants (GHz): 2.772, 0.809, 0.653

24
C8H15N
H -0.0623 -1.4305 0.0807
C -2.3604 -0.4844 0.9067
C -3.0650 -1.4618 0.8539
H -3.6865 -2.3210 0.8123
H 2.7588 -1.9704 0.0877
C 0.5212 -0.5090 0.0617
C 2.2142 -1.8950 -0.8674
H 3.1996 0.3095 -1.7641
C -2.3760 1.9712 0.7907
H 1.5070 -2.7204 -0.9248
H -0.8921 0.5840 -1.1190
C 2.4602 0.4612 -0.9798
C -0.4281 0.6601 -0.1339
H 1.9609 1.4080 -1.1696
H -2.8725 1.9733 -0.1789
C -1.5181 0.7150 0.9419
H 1.0150 -0.4197 1.0473
H 2.9893 0.5323 -0.0152
N 1.5078 -0.6339 -1.0001
H 0.1142 1.6061 -0.0975
H -1.0288 0.7446 1.9200
H 2.9332 -1.9985 -1.6783
H -3.1395 2.0181 1.5643
H -1.7518 2.8612 0.8615